Proton affinities (calculated, isolated molecules, 298.15 K, ±2 kJ/mol)

**O=C1CC(c2ccccc2)CCN1S**

ion formed	atom	proton affinity (kJ/mol)
[OH+]=C1CC(c2ccccc2)CCN1S	O	915

**CC(=O)NC=C[N+](=O)[O-]**

ion formed	atom	proton affinity (kJ/mol)
CC(=[OH+])NC=C[N+](=O)[O-]	O	831

**CC(=O)CC(=O)OO**

ion formed	atom	proton affinity (kJ/mol)
CC(=[OH+])CC(=O)OO	O	832
CC(=O)CC(=[OH+])OO	O	832

**c1ccc2c3c(cnc2c1)CCNCC3**

ion formed	atom	proton affinity (kJ/mol)
c1ccc2c3c(c[nH+]c2c1)CCNCC3	N	979
c1ccc2c3c(cnc2c1)CC[NH2+]CC3	N	939

**C#CCC(=O)CO**

ion formed	atom	proton affinity (kJ/mol)
C#CCC(=[OH+])CO	O	813

**COC(=O)C(=O)Cc1ccc(Cl)cc1**

ion formed	atom	proton affinity (kJ/mol)
COC(=[OH+])C(=O)Cc1ccc(Cl)cc1	O	821
COC(=O)C(=[OH+])Cc1ccc(Cl)cc1	O	819
C[OH+]C(=O)C(=O)Cc1ccc(Cl)cc1	O	751

**CC(=O)NC1CCO1**

ion formed	atom	proton affinity (kJ/mol)
CC(=[OH+])NC1CCO1	O	906

**CC#CC=CC=NO**

ion formed	atom	proton affinity (kJ/mol)
CC#CC=CC=[NH+]O	N	880
CC#CC=CC=N[OH2+]	O	765

**N=Cc1ccc(C(F)(F)F)cc1**

ion formed	atom	proton affinity (kJ/mol)
[NH2+]=Cc1ccc(C(F)(F)F)cc1	N	906

**C[Si](C)(C)c1onnc1C(=O)Oc1ccc(C=NO)nn1**

ion formed	atom	proton affinity (kJ/mol)
C[Si](C)(C)c1onnc1C(=O)Oc1ccc(C=NO)n[nH+]1	N	923
C[Si](C)(C)c1onnc1C(=O)Oc1ccc(C=NO)[nH+]n1	N	922
C[Si](C)(C)c1onnc1C(=O)Oc1ccc(C=[NH+]O)nn1	N	890
C[Si](C)(C)c1on[nH+]c1C(=O)Oc1ccc(C=NO)nn1	N	839
C[Si](C)(C)c1o[nH+]nc1C(=O)Oc1ccc(C=NO)nn1	N	804
C[Si](C)(C)c1onnc1C(=O)[OH+]c1ccc(C=NO)nn1	O	766

**O=C(CO)NCCl**

ion formed	atom	proton affinity (kJ/mol)
OCC(=[OH+])NCCl	O	858